## Computed isomers (isolated molecules, 298.15 K)

### C6H10FNO (±0.8 kJ/mol)

isomer,enthalpy above the lowest of these (kJ/mol)
C=C(CF)CO/C=C\N,0
C=C(CF)CO/C=C/N,17

### C5H7N5O2 (±2 kJ/mol)

isomer,enthalpy above the lowest of these (kJ/mol)
COC(=O)c1cnnnc1NN,0
O=CN(Cc1nnn[nH]1)[C@H]1CO1,5
COC(=O)N(N)c1ccnnn1,15
CC(=O)Cn1nnnc1/C=N/O,63

### C8H17NO (±1.9 kJ/mol)

isomer,enthalpy above the lowest of these (kJ/mol)
CC(=O)N(C)CC(C)(C)C,0
CC(C)[C@H]1CCC[C@@H](O)N1,22
CC(C)(C)[C@H]1C[C@@H](O)CN1,47
NCCOC1CCCCC1,65
CCO[C@H]1CCCCCN1,86
CC[C@H]1CN(CC)CCO1,95
CN(C)[C@H]1CC[C@H](CO)C1,105
CC(C)(C)N1CCOCC1,107
CCO[C@H]1CCCCNC1,112
N[C@H](CCO)CC1CCC1,129
CO[C@H]1CCCN(C)CC1,140
CCCN(C)/C=C/COC,184